**Ladder of single atoms of H and O, H8O9, computed**

Start (Å):
O -0.00 0.03 0.00
H 0.04 0.94 0.03
O 0.00 1.90 -0.16
H -0.07 3.04 0.05
O -0.03 3.86 0.03
H 0.03 4.97 -0.05
O 0.01 5.89 -0.04
H 2.01 -0.00 0.04
O 2.07 0.90 0.00
H 1.94 1.94 0.02
O 2.08 2.90 0.06
H 2.06 3.89 0.03
O 2.04 4.90 -0.09
H 2.10 5.83 0.10
O 0.96 1.01 -0.08
H 0.97 3.10 0.06
O 0.99 4.96 -0.02

Relaxed: 2 H2O3, H2O (water) and 2 HO
Energy released: 1090 kcal/mol, ±2%

Relaxed positions (Å):
O (-0.14, -0.16, -1.21); H (-0.80, 0.45, -0.82); O (-1.95, 1.73, -0.21); H (-1.46, 2.54, 0.05); O (-0.29, 3.95, 0.37); H (0.40, 5.65, -0.14); O (0.99, 6.40, -0.34); H (2.04, -0.54, 0.06); O (1.59, 0.30, 0.23); H (2.08, 2.03, 0.89); O (1.98, 2.94, 1.20); H (2.65, 3.47, 0.76); O (2.96, 5.21, -0.24); H (3.46, 5.83, -0.78); O (1.04, 0.59, -1.07); H (0.55, 3.55, 0.75); O (2.10, 6.11, 0.49)

Heated to 2200 K, 1.5 ps at each temperature: 2 H2O3, H2O2 and H2O (water)

**Stick-man of single atoms of C and O, C9O10**

Start (Å):
O 1.48 -0.05 0.09
C 0.78 1.23 -0.06
O -0.62 1.28 -0.07
C -1.29 -0.03 -0.01
O -0.70 -1.20 -0.04
C 0.68 -1.22 -0.08
O -0.05 -2.90 0.07
C 0.08 -4.23 0.00
O 0.01 -5.73 0.01
C -3.24 -2.78 -0.03
O -1.73 -2.70 0.11
C 2.01 -1.58 -0.05
O 3.33 -0.86 0.07
C -2.45 -9.39 -0.10
O -1.54 -8.38 -0.02
C -0.96 -7.31 0.01
O 0.97 -7.35 -0.01
C 1.63 -8.42 -0.00
O 2.49 -9.50 -0.08

Relaxed: C4O4, 2 CO2, C2O and CO
Energy released: 27.9 eV, ±2%

Heated to 2200 K, 1.5 ps at each temperature: 2 CO2, 6 CO and C